## Calculated geometry (gas phase, Å, at the energy minimum)

### C=CC[C@H](C=C)C[C@@H](Br)C=C, C10H15Br

26
C=CC[C@H](C=C)C[C@@H](Br)C=C
H 0.654 0.566 3.411
C -1.417 -2.804 -1.448
H 0.506 2.879 0.553
C 1.295 0.411 1.411
C 0.733 2.028 -2.537
H -0.719 1.025 1.533
C -0.541 -0.345 -0.103
H -1.425 -0.006 -0.650
H 1.449 1.927 -3.340
H -1.719 -3.709 -1.953
Br -2.346 -1.215 1.954
C 1.101 1.940 -1.259
H -0.298 2.213 -2.809
C 1.465 0.338 2.730
H -1.520 -3.669 0.453
H -0.059 -1.860 1.347
H -1.217 -1.938 -2.063
C 0.007 0.802 0.749
C -0.878 -1.594 0.681
C -1.301 -2.778 -0.121
H 2.146 1.760 -1.028
H 2.413 0.050 3.162
H 2.125 0.159 0.756
C 0.160 2.077 -0.103
H 0.210 -0.620 -0.850
H -0.825 2.364 -0.478

Rotational constants (GHz): 0.980, 0.471, 0.383

### N[C@H](Cn1nnnc1C(F)(F)F)OCCCCc1ccco1, C12H16F3N5O2

38
N[C@H](Cn1nnnc1C(F)(F)F)OCCCCc1ccco1
H 1.666 2.052 1.582
H -4.637 -3.010 -2.427
C -2.141 0.362 -0.897
C 0.311 2.292 -0.587
F 2.854 -1.349 -1.302
H -2.944 1.076 -1.100
H 3.651 0.651 1.905
C -2.714 -1.009 -0.869
C -3.372 -3.126 -0.591
H -0.666 -0.007 0.622
N 1.660 -0.728 2.610
C -3.953 -2.614 -1.700
F 1.683 -3.140 -1.077
N 0.828 -1.715 2.619
F 0.715 -1.284 -1.552
O -3.566 -1.322 -1.890
C 2.244 1.745 0.706
C -2.560 -2.077 -0.046
C 1.533 -1.570 0.624
C 3.024 0.483 1.036
H 3.619 2.622 -0.494
O 1.381 1.381 -0.354
H 3.639 0.197 0.188
C 1.695 -1.836 -0.846
C -1.445 0.725 0.408
H -2.166 0.656 1.225
H 2.760 3.696 0.397
N 0.727 -2.269 1.390
H -0.018 2.091 -1.604
H -1.442 0.432 -1.735
H -1.932 -2.129 0.826
C -0.837 2.123 0.396
H -3.500 -4.122 -0.206
H -0.498 2.377 1.403
H 0.684 3.321 -0.564
H -1.602 2.861 0.138
N 3.188 2.782 0.408
N 2.130 -0.617 1.356

Rotational constants (GHz): 0.400, 0.218, 0.184

### OC[C@H]1CCC[C@H](F)O1, C6H11FO2

20
OC[C@H]1CCC[C@H](F)O1
H -0.517 -0.501 1.709
H 0.360 2.186 0.547
C -0.652 0.353 1.040
H -1.573 0.861 1.330
F 1.438 1.044 -1.651
H -1.088 -1.866 -2.170
H -0.994 0.675 -1.064
H 2.058 -0.239 1.296
O 0.426 -0.796 -0.812
C 1.792 0.585 0.631
H 0.693 1.614 2.174
H -1.630 -2.044 0.128
C 0.545 1.291 1.145
O -1.975 -1.642 -1.877
C 1.555 -0.003 -0.742
C -1.858 -1.207 -0.540
H 2.645 1.260 0.577
C -0.788 -0.154 -0.381
H 2.382 -0.623 -1.083
H -2.823 -0.791 -0.255

Rotational constants (GHz): 2.627, 1.255, 0.974

### OC[C@H]1CCC[C@@H](F)O1, C6H11FO2

20
OC[C@H]1CCC[C@@H](F)O1
H 2.392 -0.208 1.788
H -1.333 -0.679 1.117
C -0.906 0.296 0.869
H 0.140 0.448 2.763
C 0.351 0.542 1.699
H -2.063 -1.066 -1.225
C 1.647 -0.359 -0.205
H 1.169 -1.460 1.529
O 0.465 -0.644 -0.890
H -2.533 0.636 -1.364
H -0.565 -0.553 -2.962
C -1.715 -0.067 -1.505
H 2.029 0.621 -0.518
F 2.548 -1.299 -0.615
H -1.661 1.056 1.075
O -1.356 -0.016 -2.868
H 0.695 1.566 1.532
C -0.560 0.312 -0.609
C 1.451 -0.434 1.288
H -0.196 1.307 -0.899

Rotational constants (GHz): 2.346, 1.277, 0.876

### COC(=O)CNc1cccc(Cl)c1, C9H10ClNO2

23
COC(=O)CNc1cccc(Cl)c1
C -0.637 -0.307 -0.911
C 0.443 0.254 1.215
C -0.515 1.227 1.513
H -0.580 0.736 -1.249
O 0.671 -1.851 -2.211
C -0.324 -1.181 -2.099
H 2.309 -0.625 1.823
O -1.284 -1.095 -3.020
H 1.117 -1.081 -0.174
H -0.124 -1.535 -4.686
H 0.868 2.561 4.322
C 0.761 1.918 3.463
N 0.288 -0.604 0.144
H -1.671 -0.488 -0.611
C -0.338 2.035 2.630
Cl -1.543 3.231 2.980
H 2.582 0.836 3.783
C -1.043 -1.863 -4.208
C 1.712 0.948 3.151
H -1.396 1.356 0.904
H -0.963 -2.918 -3.961
C 1.564 0.126 2.049
H -1.897 -1.680 -4.848

Rotational constants (GHz): 1.539, 0.277, 0.236

### CC(C)C[C@H](F)[SiH3], C5H13FSi

20
CC(C)C[C@H](F)[SiH3]
H -1.290 -2.507 0.439
H -0.729 -2.366 -1.228
C 0.102 1.386 0.473
H 0.208 -3.295 -0.059
C -0.403 -2.402 -0.186
H 2.258 -0.195 -0.410
H -1.436 3.060 -1.064
H 1.357 -0.919 -1.747
H -2.274 2.596 1.149
C 1.630 -1.038 -0.696
C -0.523 0.079 0.030
F 0.497 1.267 1.823
H -1.439 -0.085 0.605
H 2.235 -1.940 -0.609
H -0.391 4.082 0.854
C 0.382 -1.146 0.170
H -0.822 0.187 -1.019
H 1.016 1.580 -0.093
H 0.689 -1.213 1.216
Si -1.064 2.870 0.352

Rotational constants (GHz): 3.803, 1.003, 0.946